**Computed bonds broken and formed (gas phase, 298.15 K, bond dissociation enthalpies in kJ/mol, from a machine-learned potential, ±2 kJ/mol)**

O=[N+]([O-])c1cccnn1 + C -> Cc1ccnnc1[N+](=O)[O-] + [H][H]: ΔH 39 kJ/mol
  broken: C-H in O=[N+]([O-])c1cccnn1 477, C-H in C 438
  formed: C-C in Cc1ccnnc1[N+](=O)[O-] 441, H-H in [H][H] 435

O=[N+]([O-])c1cccnc1[N+](=O)[O-] + N -> Nc1ncccc1[N+](=O)[O-] + O=[NH+][O-]: ΔH -60 kJ/mol
  broken: C-N in O=[N+]([O-])c1cccnc1[N+](=O)[O-] 247, N-H in N 449
  formed: C-N in Nc1ncccc1[N+](=O)[O-] 462, N-H in O=[NH+][O-] 294